**Calculated enthalpies of homolysis (gas phase, 298.15 K, ±2 kJ/mol)**

**CC(CCF)OC(=O)CS**

| bond | radicals formed | enthalpy of homolysis (kJ/mol) |
| --- | --- | --- |
| C-S | [CH2]C(=O)OC(C)CCF + sulfanyl radical ([SH]) | 290 |
| C-H | CC(CCF)OC(=O)[CH]S + hydrogen atom ([H]) | 351 |
| C-C | CC(CCF)O[C]=O + [CH2]S | 355 |
| S-H | CC(CCF)OC(=O)C[S] + hydrogen atom ([H]) | 366 |
| C-C | C[CH]OC(=O)CS + [CH2]CF | 378 |
| C-C | methyl radical ([CH3]) + O=C(CS)O[CH]CCF | 380 |
| C-O | C[CH]CCF + [O]C(=O)CS | 382 |
| C-C | [CH2]C(C)OC(=O)CS + [CH2]F | 389 |
| C-O | CC([O])CCF + O=[C]CS | 418 |
| C-H | C[C](CCF)OC(=O)CS + hydrogen atom ([H]) | 418 |
| C-H | CC(C[CH]F)OC(=O)CS + hydrogen atom ([H]) | 418 |
| C-H | CC([CH]CF)OC(=O)CS + hydrogen atom ([H]) | 422 |
| C-H | [CH2]C(CCF)OC(=O)CS + hydrogen atom ([H]) | 431 |
| C-F | [CH2]CC(C)OC(=O)CS + fluorine atom ([F]) | 473 |

**CSc1cccc(NC(=O)CS)c1**

| bond | radicals formed | enthalpy of homolysis (kJ/mol) |
| --- | --- | --- |
| C-S | methyl radical ([CH3]) + O=C(CS)Nc1cccc([S])c1 | 285 |
| C-S | [CH2]C(=O)Nc1cccc(SC)c1 + sulfanyl radical ([SH]) | 298 |
| C-C | CSc1cccc(N[C]=O)c1 + [CH2]S | 343 |
| C-N | CSc1cccc([NH])c1 + O=[C]CS | 357 |
| S-H | CSc1cccc(NC(=O)C[S])c1 + hydrogen atom ([H]) | 364 |
| C-S | C[S] + O=C(CS)Nc1c[c]ccc1 | 364 |
| C-H | CSc1cccc(NC(=O)[CH]S)c1 + hydrogen atom ([H]) | 379 |
| C-H | [CH2]Sc1cccc(NC(=O)CS)c1 + hydrogen atom ([H]) | 395 |
| N-H | CSc1cccc([N]C(=O)CS)c1 + hydrogen atom ([H]) | 407 |
| C-H | CSc1[c]c(NC(=O)CS)ccc1 + hydrogen atom ([H]) | 469 |
| C-N | CSc1c[c]ccc1 + [NH]C(=O)CS | 471 |
| C-H | CSc1c[c]cc(NC(=O)CS)c1 + hydrogen atom ([H]) | 472 |
| C-H | CSc1[c]ccc(NC(=O)CS)c1 + hydrogen atom ([H]) | 477 |
| C-H | CSc1cc[c]c(NC(=O)CS)c1 + hydrogen atom ([H]) | 477 |